# Conformers of CCCC(=S)OCNC(C)=O (computed, gas phase, atoms numbered as in the SMILES, hydrogens last, ±0.004 eV)

{"conformer": "1", "shape": "C1-C2-C3-C4 -59°; C2-C3-C4-S5 -76°; C3-C4-O6-C7 -177°; C4-O6-C7-N8 72°; O6-C7-N8-C9 83°", "relative_energy_ev": 0.000}
{"conformer": "2", "shape": "C1-C2-C3-C4 180°; C2-C3-C4-S5 105°; C3-C4-O6-C7 177°; C4-O6-C7-N8 73°; O6-C7-N8-C9 89°", "relative_energy_ev": 0.012}
{"conformer": "3", "shape": "C1-C2-C3-C4 60°; C2-C3-C4-S5 73°; C3-C4-O6-C7 176°; C4-O6-C7-N8 74°; O6-C7-N8-C9 89°", "relative_energy_ev": 0.018}
{"conformer": "4", "shape": "C1-C2-C3-C4 -61°; C2-C3-C4-S5 118°; C3-C4-O6-C7 177°; C4-O6-C7-N8 -177°; O6-C7-N8-C9 75°", "relative_energy_ev": 0.144}
{"conformer": "5", "shape": "C1-C2-C3-C4 180°; C2-C3-C4-S5 101°; C3-C4-O6-C7 178°; C4-O6-C7-N8 179°; O6-C7-N8-C9 -75°", "relative_energy_ev": 0.154}